Isomers (calculated, gas phase, 298.15 K)

C13H14N2O2 (±0.7 kcal/mol)

isomer	ΔH relative to the lowest isomer listed (kcal/mol)
C=C/C=C(\C(=O)NC(C)=O)c1ccc(N)cc1	0.0
COC(=O)c1ccc2ccc(N(C)C)cc2n1	2.3
CC(C)CC(=O)O/N=C/c1ccc(C#N)cc1	33.0

C8H14N2O2 (±0.5 kcal/mol)

isomer	ΔH relative to the lowest isomer listed (kcal/mol)
CCN1C[C@H](NC(C)=O)CC1=O	0.0
CC(=O)N[C@H]1CCN(C(C)=O)C1	3.6
NC[C@H]1CCC(=O)[C@H](C(N)=O)C1	5.7
CC(C)(C)COC(=O)NCC#N	14.2
CC(=O)NN1CC[C@H](C)CC1=O	18.2
C=C[C@H](N)C(=O)NCCC(C)=O	26.2
C=CCCC(=N)OCNC(C)=O	27.3
CC(=O)NC/C=C\C(=O)CCN	27.7
CC(=O)O[C@H](CC#N)CN(C)C	30.3
CN(C)CC(=O)C[C@H](O)CC#N	40.8
CC#C[C@H](N)C(=O)NCCOC	65.9
O=[N+]([O-])[C@H]1CC[C@H]2CNCC[C@@H]21	81.5

C18H22N2O3S (±1 kcal/mol)

isomer	ΔH relative to the lowest isomer listed (kcal/mol)
O=C(O)c1sccc1O[C@H]1CCCN[C@@H](CNc2ccccc2)C1	0.0
C[C@]12CCC[C@H]1Cc1c(CN)oc(NS(=O)(=O)c3ccccc3)c12	11.4

C11H10ClNO3 (±0.3 kcal/mol)

isomer	ΔH relative to the lowest isomer listed (kcal/mol)
COC(=O)CC(=O)/N=C/c1ccc(Cl)cc1	0.0
COC(=O)CC(=O)/N=C\c1ccc(Cl)cc1	2.9

C15H14 (±0.2 kcal/mol)

isomer	ΔH relative to the lowest isomer listed (kcal/mol)
C#CC/C=C/C=C/C=C/c1ccccc1	0.0
C#CC/C=C/C=C\C=C\c1ccccc1	1.2
C#CC/C=C/C=C/C=C\c1ccccc1	2.3
C#CC/C=C/C=C\C=C/c1ccccc1	3.8

C19H30F3NO (±0.3 kcal/mol)

isomer	ΔH relative to the lowest isomer listed (kcal/mol)
FC(F)(F)[C@H]1OCC[C@H]2[C@H]1CCCCC[C@@H]2/C=N/C1CCCCC1	0.0
FC(F)(F)[C@H]1OCC[C@@H]2[C@H]1CCCCC[C@@H]2/C=N/C1CCCCC1	0.9
FC(F)(F)[C@H]1OCC[C@H]2[C@@H]1CCCCC[C@@H]2/C=N/C1CCCCC1	2.9
FC(F)(F)[C@H]1OCC[C@@H]2[C@H]1CCCCC[C@@H]2/C=N\C1CCCCC1	5.5

C14H26OSi (±0.7 kcal/mol)

isomer	ΔH relative to the lowest isomer listed (kcal/mol)
CC(=O)C[Si](C)(C)[C@H]1CC[C@H]2CCCC[C@@H]21	0.0
C[Si](C)(C)[C@H]1C[C@H]2C[C@@H]3CCC[C@H]3C[C@H]2O1	10.9
C=C[C@H]1C[C@H]2C[C@H]([Si](C)(C)C)[C@H]2CC[C@@H]1O	36.1

C10H10F3NO2 (±0.3 kcal/mol)

isomer	ΔH relative to the lowest isomer listed (kcal/mol)
COc1ccc(/C(CC(F)(F)F)=N/O)cc1	0.0
COc1ccc(/C(CC(F)(F)F)=N\O)cc1	1.5